**Conformers (computed, gas phase, atoms numbered as in the SMILES, hydrogens last, from a machine-learned potential, ±0.1 kcal/mol)**

c1cc(SCC[C@]23CC[C@H]2CS[C@@H]2CCCC[C@H]23)cs1:

conformer	shape	ΔE (kcal/mol)
1	C2-C3-S4-C5 63°; C3-S4-C5-C6 127°; S4-C5-C6-C7 -61°; C5-C6-C7-C8 -170°	0.00
2	C2-C3-S4-C5 -29°; C3-S4-C5-C6 91°; S4-C5-C6-C7 -172°; C5-C6-C7-C8 169°	0.21
3	C2-C3-S4-C5 107°; C3-S4-C5-C6 -63°; S4-C5-C6-C7 165°; C5-C6-C7-C8 -71°	0.28
4	C2-C3-S4-C5 -170°; C3-S4-C5-C6 72°; S4-C5-C6-C7 -176°; C5-C6-C7-C8 41°	0.37
5	C2-C3-S4-C5 -176°; C3-S4-C5-C6 76°; S4-C5-C6-C7 174°; C5-C6-C7-C8 -76°	0.87

N#CC/C=C/[C@H](O)c1cccs1:

conformer	shape	ΔE (kcal/mol)
1	C2-C3-C4-C5 0°; C4-C5-C6-O7 3°; C5-C6-O7-H18 -168°; C5-C6-C8-C9 -124°	0.00
2	C2-C3-C4-C5 -1°; C4-C5-C6-O7 0°; C5-C6-O7-H18 -87°; C5-C6-C8-C9 22°	0.64
3	C2-C3-C4-C5 -1°; C4-C5-C6-O7 4°; C5-C6-O7-H18 -106°; C5-C6-C8-C9 -141°	0.79
4	C2-C3-C4-C5 -121°; C4-C5-C6-O7 6°; C5-C6-O7-H18 -164°; C5-C6-C8-C9 -130°	1.04
5	C2-C3-C4-C5 121°; C4-C5-C6-O7 0°; C5-C6-O7-H18 -170°; C5-C6-C8-C9 69°	2.11

N#CC/C=C\[C@H](O)c1cccs1:

conformer	shape	ΔE (kcal/mol)
1	C2-C3-C4-C5 -72°; C4-C5-C6-O7 -121°; C5-C6-O7-H18 -168°; C5-C6-C8-C9 -101°	0.00
2	C2-C3-C4-C5 78°; C4-C5-C6-O7 12°; C5-C6-O7-H18 -157°; C5-C6-C8-C9 66°	0.24
3	C2-C3-C4-C5 -133°; C4-C5-C6-O7 3°; C5-C6-O7-H18 -170°; C5-C6-C8-C9 -126°	0.44
4	C2-C3-C4-C5 156°; C4-C5-C6-O7 17°; C5-C6-O7-H18 -171°; C5-C6-C8-C9 -134°	0.48
5	C2-C3-C4-C5 137°; C4-C5-C6-O7 -156°; C5-C6-O7-H18 -174°; C5-C6-C8-C9 -116°	0.58